## Reaction enthalpies from bond strengths, calculated (isolated molecules, 298.15 K, bond dissociation enthalpies in kJ/mol, ±2 kJ/mol)

C=CCCC(=O)CO + C -> C=CCCC(=O)C(C)O + [H][H]: ΔH 38.3 kJ/mol
  broken: C-H in C=CCCC(=O)CO 338.4, C-H in C 438.0
  formed: C-C in C=CCCC(=O)C(C)O 302.7, H-H in [H][H] 435.4

CC(=O)CBr + Cl -> CC(=O)CCl + Br: ΔH 9.1 kJ/mol
  broken: C-Br in CC(=O)CBr 261.6, Cl-H in Cl 431.1
  formed: C-Cl in CC(=O)CCl 318.9, Br-H in Br 364.7

CC(=O)CC(C)C + Br -> CBr + CC(C)CC=O: ΔH 51.5 kJ/mol
  broken: C-C in CC(=O)CC(C)C 352.6, Br-H in Br 364.7
  formed: C-Br in CBr 293.5, C-H in CC(C)CC=O 372.3

CC(=O)CC(F)F + ClCl -> Cl + CC(=O)CC(F)(F)Cl: ΔH -118.5 kJ/mol
  broken: H-C in CC(=O)CC(F)F 426.7, Cl-Cl in ClCl 242.0
  formed: H-Cl in Cl 431.1, C-Cl in CC(=O)CC(F)(F)Cl 356.1

CC(=O)CCC(C)=O + CCl -> C + CC(=O)CCC(=O)CCl: ΔH -5.2 kJ/mol
  broken: H-C in CC(=O)CCC(C)=O 404.4, C-Cl in CCl 349.7
  formed: H-C in C 438.0, C-Cl in CC(=O)CCC(=O)CCl 321.3